Reaction enthalpies from bond strengths (computed, gas phase, 298.15 K, bond dissociation enthalpies in kcal/mol, machine-learned potential, ±0.5 kcal/mol):

CCC(O)CC(N)=O + O → CCO + NC(=O)CCO: ΔH 16.2 kcal/mol
  broken: C-C in CCC(O)CC(N)=O 85.6, O-H in O 118.6
  formed: C-O in CCO 93.9, C-H in NC(=O)CCO 94.1

CCC(O)CN=[N+]=[N-] + Br → CCBr + [N-]=[N+]=NCCO: ΔH 7.8 kcal/mol
  broken: C-C in CCC(O)CN=[N+]=[N-] 87.0, Br-H in Br 87.2
  formed: C-Br in CCBr 70.9, C-H in [N-]=[N+]=NCCO 95.5

CCC(O)COC + O → CO + COCC(C)O: ΔH 14.6 kcal/mol
  broken: C-C in CCC(O)COC 90.6, O-H in O 118.6
  formed: C-O in CO 91.8, C-H in COCC(C)O 102.8

CCC(O)COC(C)=O + [H][H] → CCC(O)CO + CC=O: ΔH 9.2 kcal/mol
  broken: O-C in CCC(O)COC(C)=O 99.4, H-H in [H][H] 104.1
  formed: O-H in CCC(O)CO 105.2, C-H in CC=O 89.1